Enthalpies of isomers (calculated, isolated molecules, 298.15 K, machine-learned potential, ±0.2 kcal/mol)

C11H19F2NS:

isomer,enthalpy above the lowest of these (kcal/mol)
FC(F)[C@H]1CCC[C@@H]2SCCCNC[C@H]21,0.0
FC(F)[C@H]1CCC[C@@H]2SCCCNC[C@@H]21,1.0
FC(F)[C@H]1CCC[C@H]2SCCCNC[C@@H]21,1.9
FC(F)[C@H]1CCC[C@H]2SCCCNC[C@H]21,2.8

C4H9NOS:

isomer,enthalpy above the lowest of these (kcal/mol)
C[S@](=O)/C=C/CN,0.0
C[S@](=O)/C=C\CN,3.0